## Bond strengths of CC(C)(C)BCC(C)(C)C, computed (isolated molecules, 298.15 K, some bonds left out, from a machine-learned potential, ±0.5 kcal/mol)

| bond | radicals formed | bond dissociation enthalpy (kcal/mol) |
| --- | --- | --- |
| C-B | [BH]C(C)(C)C + [CH2]C(C)(C)C | 103.1 |
| B-H | CC(C)(C)[B]CC(C)(C)C + hydrogen atom, [H] | 103.0 |
| C-H | [CH2]C(C)(C)CBC(C)(C)C + hydrogen atom, [H] | 102.4 |
| C-B | tert-butyl radical, C[C](C)C + [BH]CC(C)(C)C | 94.9 |
| C-H | CC(C)(C)B[CH]C(C)(C)C + hydrogen atom, [H] | 91.2 |
| C-C | C[C](C)CBC(C)(C)C + methyl radical, [CH3] | 81.1 |
| C-C | [CH2]BC(C)(C)C + tert-butyl radical, C[C](C)C | 78.8 |
| C-C | methyl radical, [CH3] + C[C](C)BCC(C)(C)C | 73.9 |